Enthalpies of isomers, calculated (isolated molecules, 298.15 K):

**C6H11F3N6O2 (±1.1 kJ/mol)**

isomer: relative enthalpy (kJ/mol)
CNN[C@H](NN)[C@@H](O)c1nnc(C(F)(F)F)o1: 0
CNN[C@H](NN)[C@H](O)c1nnc(C(F)(F)F)o1: 7

**C14H15F3 (±1.1 kJ/mol)**

C/C(=C/C1CCC1)c1ccc(C(F)(F)F)cc1: 0
C/C(=C\C1CCC1)c1ccc(C(F)(F)F)cc1: 1

**C12H14BrN3O2 (±1.2 kJ/mol)**

N[C@H]1CCC[C@@]2(C#Cc3ncc(Br)o3)OCN[C@H]12: 25
N[C@H]1CCC[C@]2(C#Cc3ncc(Br)o3)OCN[C@H]12: 0
N[C@H]1CCC[C@]2(C#Cc3ncc(Br)o3)OCN[C@@H]12: 21
N[C@H]1CCC[C@@]2(C#Cc3ncc(Br)o3)OCN[C@@H]12: 12

**C13H13N (±1 kJ/mol)**

CC#C/N=C\C=C\Cc1ccccc1: 2
CC#C/N=C\C=C/Cc1ccccc1: 11
CC#C/N=C/C=C/Cc1ccccc1: 0
CC#C/N=C/C=C\Cc1ccccc1: 8

**C8H11F3O2S (±3 kJ/mol)**

FC(F)(F)O[C@H]1CS[C@@H]2CCO[C@@H]2C1: 38
O=C[C@H]1SCCCC[C@@H]1OC(F)(F)F: 52
CO[C@]12CO[C@H]1[C@@H](C(F)(F)F)CSC2: 164
O=C(COC(F)(F)F)SCC1CCC1: 104
O[C@H]1CS[C@H]2[C@@H]1CC[C@@H]2OC(F)(F)F: 0
CO[C@H]1O[C@H]2CCSC[C@@]12C(F)(F)F: 131

**C9H9NO (±0.9 kJ/mol)**

CC#C[C@H]1CC[C@@H](C#N)C1=O: 1
CC#C[C@H]1CC[C@H](C#N)C1=O: 0